Enthalpies of isomers (computed, isolated molecules, 298.15 K):

C6H7NO4S (±0.9 kJ/mol)

isomer,relative enthalpy (kJ/mol)
CS(=O)(=O)[C@@H](O)/C=C/C(=O)C#N,0
CS(=O)(=O)[C@@H](O)/C=C\C(=O)C#N,15

C12H22FNS (±1 kJ/mol)

isomer,relative enthalpy (kJ/mol)
CN(C)[C@@H]1CC[C@H]2C[C@@H](F)CS[C@@H]2CC1,0
CN(C)[C@@H]1CC[C@@H]2C[C@H](F)CS[C@H]2CC1,2
CN(C)[C@@H]1CC[C@@H]2C[C@@H](F)CS[C@@H]2CC1,6
CN(C)[C@@H]1CC[C@@H]2C[C@@H](F)CS[C@H]2CC1,18

C19H33N3OS (±1.4 kJ/mol)

isomer,relative enthalpy (kJ/mol)
NC(=O)[C@@H]1C[C@@H](N)C[C@H]2NC[C@H](CC[C@@H]3C[C@@H]4CCC[C@H]34)SC[C@H]21,0
NC(=O)[C@@H]1C[C@H](N)C[C@@H]2NC[C@@H](CC[C@H]3C[C@@H]4CCC[C@@H]43)SC[C@@H]21,10
NC(=O)[C@@H]1C[C@@H](N)C[C@H]2NC[C@@H](CC[C@H]3C[C@H]4CCC[C@@H]43)SC[C@H]21,102
NC(=O)[C@@H]1C[C@H](N)C[C@@H]2NC[C@H](CC[C@@H]3C[C@H]4CCC[C@@H]43)SC[C@@H]21,103

C5H4N2O5 (±0.9 kJ/mol)

isomer,relative enthalpy (kJ/mol)
O=C[C@@H]1C(=O)NC(=O)[C@H]1[N+](=O)[O-],0
O=C[C@@H]1C(=O)NC(=O)[C@@H]1[N+](=O)[O-],8

C7H9NO5 (±1 kJ/mol)

isomer,relative enthalpy (kJ/mol)
O=C(O)[C@@H]1CCC(=O)[C@@H]([N+](=O)[O-])C1,0
O=C(O)[C@@H]1CCC(=O)[C@H]([N+](=O)[O-])C1,4

C7H10F3O2P (±2 kJ/mol)

isomer,relative enthalpy (kJ/mol)
CP(C)CC(=O)/C=C/OC(F)(F)F,0
CP(C)/C=C/C(=O)COC(F)(F)F,14
CP(C)/C=C/[C@@H](C=O)OC(F)(F)F,40